Enthalpies of homolysis (calculated, gas phase, 298.15 K, ±0.5 kcal/mol)

O=C1CCCN1C(F)(F)F:

| bond | radicals formed | enthalpy of homolysis (kcal/mol) |
| --- | --- | --- |
| C-H | O=C1[CH]CCN1C(F)(F)F + hydrogen atom, [H] | 94.9 |
| C-H | O=C1CC[CH]N1C(F)(F)F + hydrogen atom, [H] | 95.4 |
| C-H | O=C1C[CH]CN1C(F)(F)F + hydrogen atom, [H] | 98.7 |
| C-N | O=C1CCC[N]1 + F[C](F)F | 101.6 |
| C-F | O=C1CCCN1[C](F)F + fluorine atom, [F] | 125.2 |

O=C1CCCN1C1CC1:

| bond | radicals formed | enthalpy of homolysis (kcal/mol) |
| --- | --- | --- |
| C-H | O=C1CC[CH]N1C1CC1 + hydrogen atom, [H] | 92.9 |
| C-H | O=C1[CH]CCN1C1CC1 + hydrogen atom, [H] | 95.0 |
| C-H | O=C1C[CH]CN1C1CC1 + hydrogen atom, [H] | 98.3 |
| C-H | O=C1CCCN1[C]1CC1 + hydrogen atom, [H] | 101.2 |
| C-N | O=C1CCC[N]1 + [CH]1CC1 | 102.8 |
| C-H | O=C1CCCN1C1[CH]C1 + hydrogen atom, [H] | 109.6 |

O=C1CCCN1Cc1ccccc1:

| bond | radicals formed | enthalpy of homolysis (kcal/mol) |
| --- | --- | --- |
| C-N | O=C1CCC[N]1 + benzyl radical, [CH2]c1ccccc1 | 83.5 |
| C-H | O=C1CCCN1[CH]c1ccccc1 + hydrogen atom, [H] | 86.8 |
| C-H | O=C1CC[CH]N1Cc1ccccc1 + hydrogen atom, [H] | 93.0 |
| C-H | O=C1[CH]CCN1Cc1ccccc1 + hydrogen atom, [H] | 95.0 |
| C-C | [CH2]N1CCCC1=O + phenyl radical, [c]1ccccc1 | 96.2 |
| C-H | O=C1C[CH]CN1Cc1ccccc1 + hydrogen atom, [H] | 98.1 |
| C-H | O=C1CCCN1Cc1[c]cccc1 + hydrogen atom, [H] | 112.5 |
| C-H | O=C1CCCN1Cc1c[c]ccc1 + hydrogen atom, [H] | 112.5 |
| C-H | O=C1CCCN1Cc1cc[c]cc1 + hydrogen atom, [H] | 112.8 |

O=C1CCCN1F:

| bond | radicals formed | enthalpy of homolysis (kcal/mol) |
| --- | --- | --- |
| F-N | O=C1CCC[N]1 + fluorine atom, [F] | 70.4 |
| C-H | O=C1[CH]CCN1F + hydrogen atom, [H] | 94.6 |
| C-H | O=C1CC[CH]N1F + hydrogen atom, [H] | 95.8 |
| C-H | O=C1C[CH]CN1F + hydrogen atom, [H] | 99.4 |